**Heats of reaction (calculated, isolated molecules, 298.15 K, ±3 kJ/mol)**

reaction	type	ΔH (kJ/mol)	ΔG (kJ/mol)	log10 K
c1coc(-c2ccn[nH]2)c1 + ClCl (chlorine) ⇌ Clc1ccc(-c2ccn[nH]2)o1 + Cl (hydrogen chloride)	chlorination of the aromatic ring	-109.3	-107.3	18.8
c1coc(-c2ccn[nH]2)c1 + O[N+](=O)[O-] (nitric acid) ⇌ O=[N+]([O-])c1ccc(-c2ccn[nH]2)o1 + O (water)	nitration of the aromatic ring with nitric acid	-105.4	-99.7	17.5
c1coc(-c2ccn[nH]2)c1 + O[N+](=O)[O-] (nitric acid) ⇌ O=[N+]([O-])c1coc(-c2ccn[nH]2)c1 + O (water)	nitration of the aromatic ring with nitric acid	-109.4	-103.9	18.2
c1coc(-c2ccn[nH]2)c1 + ClCl (chlorine) ⇌ Clc1cn[nH]c1-c1ccco1 + Cl (hydrogen chloride)	chlorination of the aromatic ring	-111.3	-108.6	19.0
CS(=O)C(O)C=CCN + ClCl (chlorine) ⇌ CS(=O)C(O)C=CC(N)Cl + Cl (hydrogen chloride)	chlorination of a saturated carbon	-133.9	-135.9	23.8
CS(=O)C(O)C=CCN + Cl (hydrogen chloride) ⇌ CS(=O)C(O)CC(Cl)CN	addition of hydrogen chloride to the C=C bond	-61.5	-16.7	2.9
CS(=O)C(O)C=CCN + [H][H] (hydrogen) ⇌ CS(=O)C(O)CCCN	hydrogenation of the C=C bond	-113.8	-80.4	14.1
CS(=O)C(O)C=CCN + BrBr (bromine) ⇌ CS(=O)C(O)C(Br)C(Br)CN	addition of bromine to the C=C bond	-93.0	-45.9	8.0
CS(=O)C(O)C=CCN + C (methane) ⇌ C=CCN + CC(O)S(C)=O	exchange of groups with methane	30.0	16.5	-2.9
CS(=O)C(O)C=CCN + Cl (hydrogen chloride) ⇌ CS(=O)C(O)C(Cl)CCN	addition of hydrogen chloride to the C=C bond	-58.9	-15.3	2.7
CS(=O)C(O)C=CCN + C=CC=C (1,3-butadiene) ⇌ CS(=O)C(O)C1CC=CCC1CN	Diels-Alder reaction with 1,3-butadiene	-166.4	-103.0	18.0
CS(=O)C(O)C=CCN + ClCl (chlorine) ⇌ NCC=CC(O)S(=O)CCl + Cl (hydrogen chloride)	chlorination of a saturated carbon	-92.3	-95.7	16.8
O=CCC(=O)c1cccc(S)c1 + O[N+](=O)[O-] (nitric acid) ⇌ O=CCC(=O)c1ccc([N+](=O)[O-])c(S)c1 + O (water)	nitration of the aromatic ring with nitric acid	-106.0	-98.1	17.2
O=CCC(=O)c1cccc(S)c1 + CO (methanol) ⇌ COC(O)CC(=O)c1cccc(S)c1	addition of methanol to the carbonyl group	-61.1	-3.8	0.7
O=CCC(=O)c1cccc(S)c1 + CN (methylamine) ⇌ CN=C(CC=O)c1cccc(S)c1 + O (water)	imine formation with methylamine	-1.2	4.1	-0.7
O=CCC(=O)c1cccc(S)c1 + NO (hydroxylamine) ⇌ O=C(CC=NO)c1cccc(S)c1 + O (water)	oxime formation	-60.8	-54.0	9.5
O=CCC(=O)c1cccc(S)c1 + [H][H] (hydrogen) ⇌ O=CCC(O)c1cccc(S)c1	hydrogenation of the C=O bond	-67.0	-29.1	5.1
O=CCC(=O)c1cccc(S)c1 + ClCl (chlorine) ⇌ O=CCC(=O)c1ccc(Cl)c(S)c1 + Cl (hydrogen chloride)	chlorination of the aromatic ring	-120.8	-118.0	20.7
O=CCC(=O)c1cccc(S)c1 + CN (methylamine) ⇌ CN=CCC(=O)c1cccc(S)c1 + O (water)	imine formation with methylamine	-26.9	-19.8	3.5
O=CCC(=O)c1cccc(S)c1 + C#N (hydrogen cyanide) ⇌ N#CC(O)CC(=O)c1cccc(S)c1	addition of hydrogen cyanide to the carbonyl group	-66.7	-16.3	2.9